**Bonds broken and formed, calculated (isolated molecules, 298.15 K, bond dissociation enthalpies in kJ/mol, ±2 kJ/mol)**

CC=CC(=O)CSC + F → CSCC(=O)F + C=CC; broken C-C in CC=CC(=O)CSC 409.0, F-H in F 570.3; formed C-F in CSCC(=O)F 501.8, C-H in C=CC 465.2; ΔH 979.3 - 967.0 = 12.3 kJ/mol